# Isomers (computed, gas phase, 298.15 K)

## C8H18Si (±1.7 kJ/mol)

| isomer | ΔH relative to the lowest isomer listed (kJ/mol) |
| --- | --- |
| C[Si](C)(C)CCC1CC1 | 43 |
| C=CCCC[Si](C)(C)C | 18 |
| CC(C)(C)[C@@H]1CC[C@H]1[SiH3] | 142 |
| C[C@@H]1CC[C@H]1[Si](C)(C)C | 30 |
| CC(C)[C@@H]1CC[C@@H]([SiH3])C1 | 75 |
| CC/C(C)=C/[Si](C)(C)C | 0 |
| CC(C)/C=C/[Si](C)(C)C | 1 |
| C[Si](C)(C)CC1CCC1 | 33 |
| C=CCC[SiH2]C(C)(C)C | 114 |

## C12H14FNO3 (±3 kJ/mol)

| isomer | ΔH relative to the lowest isomer listed (kJ/mol) |
| --- | --- |
| C[C@@H](CC(N)=O)OC(=O)Cc1ccc(F)cc1 | 2 |
| CC(=O)OCN(C)C(=O)Cc1ccc(F)cc1 | 50 |
| CN(C)CC(=O)OC(=O)Cc1ccc(F)cc1 | 111 |
| CC(=O)OCC(=O)N(C)Cc1ccc(F)cc1 | 70 |
| C[C@@H](Cc1ccc(F)cc1)OC(=O)CC(N)=O | 0 |

## C14H20ClN3O3S (±4 kJ/mol)

| isomer | ΔH relative to the lowest isomer listed (kJ/mol) |
| --- | --- |
| CN(C[C@@H](Cl)C(=O)O[C@@H]1C[C@H]2CCCO[C@H]21)c1nscc1N | 128 |
| CC(=O)[C@@H]1CO[C@@H](C(=O)Nc2ccns2)N[C@@]1(Cl)C(C)(C)C | 0 |

## C7H8O5 (±0.9 kJ/mol)

| isomer | ΔH relative to the lowest isomer listed (kJ/mol) |
| --- | --- |
| COC(=O)[C@@H]1C[C@H](C=O)OC1=O | 0 |
| COC(=O)[C@@H]1C[C@@H](C=O)OC1=O | 2 |

## C7H12O3S (±0.9 kJ/mol)

| isomer | ΔH relative to the lowest isomer listed (kJ/mol) |
| --- | --- |
| CS(=O)(=O)/C=C\C=C/CCO | 16 |
| CS(=O)(=O)/C=C/C=C/CCO | 0 |
| CS(=O)(=O)/C=C\C=C\CCO | 10 |
| CS(=O)(=O)/C=C/C=C\CCO | 7 |

## C6H10O4S (±2 kJ/mol)

| isomer | ΔH relative to the lowest isomer listed (kJ/mol) |
| --- | --- |
| O=C(O)CCSC(=O)CCO | 9 |
| COC(=O)CC(=O)OCSC | 54 |
| C=CCOC(=O)CS(C)(=O)=O | 149 |
| C[S@@](=O)CC(=O)OC[C@@H]1CO1 | 259 |
| CSCOC(=O)CCC(=O)O | 0 |
| CC(=O)COC(=O)C[S@@](C)=O | 135 |